# Isomers (computed, isolated molecules, 298.15 K)

## C10H18O3Si (±1 kJ/mol)

isomer: ΔH relative to the lowest isomer listed (kJ/mol)
COC(=O)[C@@H]1CC[C@@H]([Si](C)(C)C)C1=O: 2
COC(=O)[C@@H]1CC[C@H]([Si](C)(C)C)C1=O: 0

## C15H13N3O2 (±4 kJ/mol)

ONc1ncncc1COc1ccc2ccccc2c1: 242
NC(=O)c1cccc(C#Cc2ccncn2)c1CCO: 202
CC(=O)Nc1nccc2c1cc(NO)c1ccccc12: 133
NCc1cccc(C(=O)Nc2nc3ccccc3o2)c1: 56
Cc1c(C(N)=O)cnc2c1cnc1ccc(CO)cc12: 0

## C10H15N2O2P (±3 kJ/mol)

CP(C)[C@@H]1CCN[C@H]1C(=O)c1ncco1: 55
COC(=O)c1cc(NN)cc(P(C)C)c1: 34
CC(=O)c1cnc([P@@](C)CCCO)cn1: 28
CP(C)[C@@H]1CC[C@H](C(=O)N(C#N)C=O)C1: 0

## C7H10O3 (±0.8 kJ/mol)

C=CCO/C=C\CC(=O)O: 1
C=CCO/C=C/CC(=O)O: 0

## C11H8F3NO3 (±1.2 kJ/mol)

O=C(O)[C@@H]1NC(=O)[C@H]1c1ccc(C(F)(F)F)cc1: 0
O=C(O)[C@H]1NC(=O)[C@H]1c1ccc(C(F)(F)F)cc1: 0

## C15H22N2OS2 (±1.3 kJ/mol)

C(#C[C@@]12CCO[C@@H]1CSCN2)[C@@H]1SCC[C@@H]2CCN[C@@H]21: 10
C(#C[C@@]12CCO[C@@H]1CSCN2)[C@@H]1SCC[C@@H]2CCN[C@H]21: 5
C(#C[C@@]12CCO[C@@H]1CSCN2)[C@@H]1SCC[C@H]2CCN[C@H]21: 1
C(#C[C@@]12CCO[C@@H]1CSCN2)[C@H]1SCC[C@@H]2CCN[C@@H]21: 0

## C4H8BClO3 (±0.8 kJ/mol)

OB(O)/C=C(/O)CCCl: 17
OB(O)/C=C(\O)CCCl: 0

## C6H8OS (±0.8 kJ/mol)

CS/C=C\C=C/C=O: 12
CS/C=C/C=C\C=O: 2
CS/C=C\C=C\C=O: 1
CS/C=C/C=C/C=O: 0